Computed conformers of CO[C@@H]1[C@@H](C(=O)Nc2snnc2O)CC[C@@H]1S(N)(=O)=O (isolated molecules, atoms numbered as in the SMILES, hydrogens last, ±0.004 eV)

conformer  shape                                                                                                                      ΔE (eV)
1          C1-O2-C3-C4 -167°; C3-C4-C5-O6 126°; C4-C5-N7-C8 178°; C5-N7-C8-S9 2°; N11-C12-O13-H27 2°; hydrogen bond N7-H···O2 2.11 Å  0.000
2          C1-O2-C3-C4 -74°; C3-C4-C5-O6 49°; C4-C5-N7-C8 -179°; C5-N7-C8-S9 0°; N11-C12-O13-H27 1°; hydrogen bond N18-H···O2 2.27 Å  0.028
3          C1-O2-C3-C4 -86°; C3-C4-C5-O6 64°; C4-C5-N7-C8 178°; C5-N7-C8-S9 -1°; N11-C12-O13-H27 0°                                   0.101
4          C1-O2-C3-C4 -150°; C3-C4-C5-O6 76°; C4-C5-N7-C8 176°; C5-N7-C8-S9 1°; N11-C12-O13-H27 0°                                   0.140
5          C1-O2-C3-C4 -90°; C3-C4-C5-O6 72°; C4-C5-N7-C8 177°; C5-N7-C8-S9 0°; N11-C12-O13-H27 1°                                    0.145